Vibrations, computed (isolated molecules, harmonic)

**COC(=O)[C@H]1CC[C@H](N)CC1, C8H15NO2**

Frequencies (harmonic, cm-1): 22, 71, 109, 158, 181, 223, 241, 253, 282, 304, 339, 368, 449, 471, 486, 553, 709, 780, 800, 805, 858, 908, 914, 926, 973, 997, 1045, 1060, 1070, 1089, 1126, 1139, 1156, 1186, 1208, 1220, 1230, 1275, 1281, 1290, 1327, 1343, 1349, 1359, 1376, 1417, 1419, 1429, 1479, 1488, 1494, 1496, 1500, 1509, 1510, 1656, 1790, 2944, 3025, 3026, 3028, 3044, 3050, 3064, 3071, 3075, 3094, 3098, 3145, 3177, 3492, 3578
Zero-point energy: 607 kJ/mol
Entropy at 298.15 K (vibrations below 60 cm^-1 counted as 60): 436.4 J/(mol K)
Rotational constants (GHz): 3.004, 0.537, 0.488

**COC(=O)c1cncc2cn(C(=O)Oc3ccccc3)cc12, C16H12N2O4**

Frequencies (harmonic, cm-1): 17, 29, 44, 48, 65, 101, 107, 108, 158, 167, 179, 244, 249, 262, 269, 297, 347, 382, 400, 417, 489, 496, 504, 523, 572, 600, 608, 622, 637, 666, 699, 699, 755, 768, 774, 790, 793, 815, 834, 840, 861, 890, 927, 929, 959, 975, 983, 998, 1005, 1022, 1044, 1076, 1091, 1096, 1127, 1174, 1185, 1186, 1204, 1214, 1230, 1236, 1266, 1325, 1332, 1349, 1360, 1380, 1390, 1397, 1458, 1481, 1493, 1496, 1496, 1509, 1531, 1551, 1590, 1644, 1652, 1662, 1766, 1831, 3066, 3148, 3157, 3180, 3191, 3200, 3209, 3217, 3218, 3221, 3290, 3324
Zero-point energy: 671 kJ/mol
Entropy at 298.15 K (vibrations below 60 cm^-1 counted as 60): 582.5 J/(mol K)
Rotational constants (GHz): 0.577, 0.131, 0.110